A distorted molecule, calculated positions (Å) and forces (eV/Å, ±0.009). Atoms in the order of the SMILES, hydrogens last

C=CCSCO

Energy above the relaxed shape: 1.163 eV

C1: at (-0.145, 1.558, 1.274); force (-5.790, 4.928, -6.192)
C2: at (-1.049, 1.051, 0.372); force (1.346, -0.226, 1.440)
C3: at (-1.174, -0.448, 0.249); force (-0.975, 3.610, -2.483)
S4: at (-0.676, -0.979, -1.334); force (2.180, -0.443, -1.527)
C5: at (1.199, -0.696, -1.150); force (-2.271, 1.490, 2.721)
O6: at (1.725, -1.503, -0.150); force (0.649, 1.122, 0.570)
H7: at (-0.089, 2.659, 1.260); force (0.381, -0.723, 0.474)
H8: at (0.384, 1.008, 1.831); force (3.970, -4.009, 4.235)
H9: at (-1.643, 1.662, -0.323); force (0.415, -0.223, 0.517)
H10: at (-0.743, -0.933, 0.991); force (2.393, -2.156, 3.323)
H11: at (-2.166, -0.726, 0.262); force (-2.446, -0.524, 0.122)
H12: at (1.659, -0.789, -2.066); force (0.793, -0.437, -2.164)
H13: at (1.344, 0.335, -0.744); force (-0.292, -0.669, -0.649)
H14: at (1.517, -2.388, -0.338); force (-0.353, -1.741, -0.386)